Bond dissociation enthalpies (computed, gas phase, 298.15 K, some bonds left out, ±2 kJ/mol)

C=CC(OC=Cc1ccco1)c1ccc(N)cc1

| bond | radicals formed | bond dissociation enthalpy (kJ/mol) |
| --- | --- | --- |
| C-O | C=C[CH]c1ccc(N)cc1 + [O]C=Cc1ccco1 | 135 |
| C-H | C=C[C](OC=Cc1ccco1)c1ccc(N)cc1 + [H] (hydrogen atom) | 320 |
| C-C | [CH]=C (vinyl radical) + Nc1ccc([CH]OC=Cc2ccco2)cc1 | 366 |
| C-C | C=C[CH]OC=Cc1ccco1 + Nc1cc[c]cc1 | 366 |
| N-H | C=CC(OC=Cc1ccco1)c1ccc([NH])cc1 + [H] (hydrogen atom) | 381 |
| C-O | C=CC([O])c1ccc(N)cc1 + [CH]=Cc1ccco1 | 430 |
| C-H | C=CC(OC=[C]c1ccco1)c1ccc(N)cc1 + [H] (hydrogen atom) | 435 |
| C-N | C=CC(OC=Cc1ccco1)c1cc[c]cc1 + [NH2] (amino radical) | 437 |
| C-H | C=[C]C(OC=Cc1ccco1)c1ccc(N)cc1 + [H] (hydrogen atom) | 458 |
| C-H | C=CC(O[C]=Cc1ccco1)c1ccc(N)cc1 + [H] (hydrogen atom) | 458 |
| C-H | [CH]=CC(OC=Cc1ccco1)c1ccc(N)cc1 + [H] (hydrogen atom) | 468 |
| C-H | C=CC(OC=Cc1ccco1)c1[c]cc(N)cc1 + [H] (hydrogen atom) | 471 |
| C-H | C=CC(OC=Cc1ccco1)c1c[c]c(N)cc1 + [H] (hydrogen atom) | 474 |
| C-H | C=CC(OC=Cc1c[c]co1)c1ccc(N)cc1 + [H] (hydrogen atom) | 500 |
| C-H | C=CC(OC=Cc1cc[c]o1)c1ccc(N)cc1 + [H] (hydrogen atom) | 501 |
| C-H | C=CC(OC=Cc1[c]cco1)c1ccc(N)cc1 + [H] (hydrogen atom) | 504 |
| C-C | [CH]=COC(C=C)c1ccc(N)cc1 + [c]1ccco1 | 537 |

NC(=O)C1CCCC1P(=O)(O)O

| bond | radicals formed | bond dissociation enthalpy (kJ/mol) |
| --- | --- | --- |
| C-H | NC(=O)[C]1CCCC1P(=O)(O)O + [H] (hydrogen atom) | 365 |
| C-C | N[C]=O + O=P(O)(O)C1[CH]CCC1 | 369 |
| C-P | NC(=O)C1[CH]CCC1 + O=[P](O)O | 392 |
| C-H | NC(=O)C1CCC[C]1P(=O)(O)O + [H] (hydrogen atom) | 394 |
| C-H | NC(=O)C1[CH]CCC1P(=O)(O)O + [H] (hydrogen atom) | 402 |
| C-H | NC(=O)C1CC[CH]C1P(=O)(O)O + [H] (hydrogen atom) | 403 |
| C-H | NC(=O)C1C[CH]CC1P(=O)(O)O + [H] (hydrogen atom) | 404 |
| C-N | [NH2] (amino radical) + O=[C]C1CCCC1P(=O)(O)O | 432 |
| N-H | [NH]C(=O)C1CCCC1P(=O)(O)O + [H] (hydrogen atom) | 477 |
| O-H | NC(=O)C1CCCC1P([O])(=O)O + [H] (hydrogen atom) | 479 |
| O-P | NC(=O)C1CCCC1[P](=O)O + [OH] (hydroxyl radical) | 510 |

C#CCOc1cccc(S)c1

| bond | radicals formed | bond dissociation enthalpy (kJ/mol) |
| --- | --- | --- |
| C-O | C#C[CH2] + [O]c1cccc(S)c1 | 221 |
| S-H | C#CCOc1cccc([S])c1 + [H] (hydrogen atom) | 335 |
| C-H | C#C[CH]Oc1cccc(S)c1 + [H] (hydrogen atom) | 362 |
| C-S | C#CCOc1c[c]ccc1 + [SH] (sulfanyl radical) | 367 |
| C-O | C#CC[O] + Sc1c[c]ccc1 | 427 |
| C-H | C#CCOc1c[c]cc(S)c1 + [H] (hydrogen atom) | 471 |
| C-H | C#CCOc1[c]c(S)ccc1 + [H] (hydrogen atom) | 472 |
| C-H | C#CCOc1[c]ccc(S)c1 + [H] (hydrogen atom) | 475 |
| C-H | C#CCOc1cc[c]c(S)c1 + [H] (hydrogen atom) | 476 |
| C-C | [C]#C + [CH2]Oc1cccc(S)c1 | 501 |
| C-H | [C]#CCOc1cccc(S)c1 + [H] (hydrogen atom) | 558 |

CCc1cccc(NCC2CC2)c1

| bond | radicals formed | bond dissociation enthalpy (kJ/mol) |
| --- | --- | --- |
| C-N | CCc1cccc([NH])c1 + [CH2]C1CC1 | 296 |
| C-C | [CH3] (methyl radical) + [CH2]c1cccc(NCC2CC2)c1 | 324 |
| C-H | C[CH]c1cccc(NCC2CC2)c1 + [H] (hydrogen atom) | 366 |
| N-H | CCc1cccc([N]CC2CC2)c1 + [H] (hydrogen atom) | 370 |
| C-H | CCc1cccc(N[CH]C2CC2)c1 + [H] (hydrogen atom) | 377 |
| C-C | [CH2]Nc1cccc(CC)c1 + [CH]1CC1 | 378 |
| C-N | CCc1c[c]ccc1 + [NH]CC1CC1 | 421 |
| C-H | [CH2]Cc1cccc(NCC2CC2)c1 + [H] (hydrogen atom) | 425 |
| C-C | [CH2]C (ethyl radical) + [c]1cccc(NCC2CC2)c1 | 426 |
| C-H | CCc1cccc(NC[C]2CC2)c1 + [H] (hydrogen atom) | 449 |
| C-H | CCc1cccc(NCC2[CH]C2)c1 + [H] (hydrogen atom) | 456 |
| C-H | CCc1c[c]cc(NCC2CC2)c1 + [H] (hydrogen atom) | 469 |
| C-H | CCc1[c]c(NCC2CC2)ccc1 + [H] (hydrogen atom) | 470 |
| C-H | CCc1cc[c]c(NCC2CC2)c1 + [H] (hydrogen atom) | 472 |
| C-H | CCc1[c]ccc(NCC2CC2)c1 + [H] (hydrogen atom) | 475 |

COP(=O)(OC)OCCCCC(C)=O

| bond | radicals formed | bond dissociation enthalpy (kJ/mol) |
| --- | --- | --- |
| C-C | [CH2]CCCOP(=O)(OC)OC + C[C]=O (acetyl radical) | 355 |
| C-C | [CH2]CCOP(=O)(OC)OC + [CH2]C(C)=O | 358 |
| C-C | COP(=O)(OC)OCCCC[C]=O + [CH3] (methyl radical) | 359 |
| C-H | COP(=O)(OC)OCCC[CH]C(C)=O + [H] (hydrogen atom) | 377 |
| C-O | [CH3] (methyl radical) + COP([O])(=O)OCCCCC(C)=O | 383 |
| C-C | [CH2]OP(=O)(OC)OC + [CH2]CCC(C)=O | 385 |
| C-C | [CH2]COP(=O)(OC)OC + [CH2]CC(C)=O | 386 |
| C-O | COP([O])(=O)OC + [CH2]CCCC(C)=O | 393 |
| C-H | COP(=O)(OC)OCC[CH]CC(C)=O + [H] (hydrogen atom) | 405 |
| C-H | [CH2]C(=O)CCCCOP(=O)(OC)OC + [H] (hydrogen atom) | 408 |
| C-H | COP(=O)(OC)O[CH]CCCC(C)=O + [H] (hydrogen atom) | 409 |
| C-H | COP(=O)(OC)OC[CH]CCC(C)=O + [H] (hydrogen atom) | 411 |
| C-H | [CH2]OP(=O)(OC)OCCCCC(C)=O + [H] (hydrogen atom) | 419 |
| O-P | C[O] (methoxy radical) + CO[P](=O)OCCCCC(C)=O | 475 |
| O-P | CO[P](=O)OC + CC(=O)CCCC[O] | 477 |

CCC1CCCC(Br)C1

| bond | radicals formed | bond dissociation enthalpy (kJ/mol) |
| --- | --- | --- |
| C-Br | CCC1C[CH]CCC1 + [Br] (bromine atom) | 303 |
| C-C | [CH2]C (ethyl radical) + BrC1C[CH]CCC1 | 368 |
| C-C | [CH3] (methyl radical) + [CH2]C1CCCC(Br)C1 | 374 |
| C-H | CCC1[CH]C(Br)CCC1 + [H] (hydrogen atom) | 406 |
| C-H | CC[C]1CCCC(Br)C1 + [H] (hydrogen atom) | 407 |
| C-H | CCC1CCC[C](Br)C1 + [H] (hydrogen atom) | 408 |
| C-H | C[CH]C1CCCC(Br)C1 + [H] (hydrogen atom) | 413 |
| C-H | CCC1C[CH]CC(Br)C1 + [H] (hydrogen atom) | 414 |
| C-H | CCC1[CH]CCC(Br)C1 + [H] (hydrogen atom) | 416 |
| C-H | [CH2]CC1CCCC(Br)C1 + [H] (hydrogen atom) | 423 |

CC(N=O)C1CC1

| bond | radicals formed | bond dissociation enthalpy (kJ/mol) |
| --- | --- | --- |
| C-N | C[CH]C1CC1 + [N]=O | 162 |
| C-C | [CH3] (methyl radical) + O=N[CH]C1CC1 | 249 |
| C-H | C[C](N=O)C1CC1 + [H] (hydrogen atom) | 284 |
| C-C | C[CH]N=O + [CH]1CC1 | 287 |
| C-H | CC(N=O)[C]1CC1 + [H] (hydrogen atom) | 438 |
| C-H | CC(N=O)C1[CH]C1 + [H] (hydrogen atom) | 457 |

C#CCCOS(C)(=O)=O

| bond | radicals formed | bond dissociation enthalpy (kJ/mol) |
| --- | --- | --- |
| C-S | C#CCCO[S](=O)=O + [CH3] (methyl radical) | 327 |
| C-C | C#C[CH2] + [CH2]OS(C)(=O)=O | 330 |
| O-S | C#CCC[O] + C[S](=O)=O | 337 |
| C-O | C#CC[CH2] + CS([O])(=O)=O | 369 |
| C-H | C#C[CH]COS(C)(=O)=O + [H] (hydrogen atom) | 379 |
| C-H | C#CC[CH]OS(C)(=O)=O + [H] (hydrogen atom) | 415 |
| C-H | C#CCCOS([CH2])(=O)=O + [H] (hydrogen atom) | 440 |
| C-C | [C]#C + [CH2]COS(C)(=O)=O | 524 |
| C-H | [C]#CCCOS(C)(=O)=O + [H] (hydrogen atom) | 559 |